**Effects of one substituent (computed, gas phase, 298.15 K, machine-learned potential, ±0.5 kcal/mol)**

Bond dissociation enthalpy

substituent	molecule	product	bond dissociation enthalpy (kcal/mol)
vinyl	C=CCNC(=O)OCN	[CH2]C=C + [NH]C(=O)OCN	79.7
ethynyl	C#CCNC(=O)OCN	C#C[CH2] + [NH]C(=O)OCN	80.9
phenyl	NCOC(=O)NCc1ccccc1	[NH]C(=O)OCN + [CH2]c1ccccc1	82.3
cyano	N#CCNC(=O)OCN	[CH2]C#N + [NH]C(=O)OCN	84.0
formyl	NCOC(=O)NCC=O	[NH]C(=O)OCN + [CH2]C=O	88.3
acetyl	CC(=O)CNC(=O)OCN	[CH2]C(C)=O + [NH]C(=O)OCN	91.0
methoxycarbonyl	COC(=O)CNC(=O)OCN	[CH2]C(=O)OC + [NH]C(=O)OCN	92.6
carbamoyl	NCOC(=O)NCC(N)=O	[NH]C(=O)OCN + [CH2]C(N)=O	92.6
H	CNC(=O)OCN	[CH3] + [NH]C(=O)OCN	94.1
methyl	CCNC(=O)OCN	[CH2]C + [NH]C(=O)OCN	94.5
ethyl	CCCNC(=O)OCN	[CH2]CC + [NH]C(=O)OCN	94.9
bromo	NCOC(=O)NCBr	[NH]C(=O)OCN + [CH2]Br	95.3
trifluoromethyl	NCOC(=O)NCC(F)(F)F	[NH]C(=O)OCN + [CH2]C(F)(F)F	95.9
nitro	NCOC(=O)NC[N+](=O)[O-]	[NH]C(=O)OCN + [CH2][N+](=O)[O-]	96.3
benzyl	NCOC(=O)NCCc1ccccc1	[NH]C(=O)OCN + [CH2]Cc1ccccc1	96.5
isopropyl	CC(C)CNC(=O)OCN	[CH2]C(C)C + [NH]C(=O)OCN	97.1
hydroxy	NCOC(=O)NCO	[NH]C(=O)OCN + [CH2]O	97.1
tert-butyl	CC(C)(C)CNC(=O)OCN	[CH2]C(C)(C)C + [NH]C(=O)OCN	98.2
methylsulfonyl	CS(=O)(=O)CNC(=O)OCN	[CH2]S(C)(=O)=O + [NH]C(=O)OCN	99.7
fluoro	NCOC(=O)NCF	[NH]C(=O)OCN + [CH2]F	101.4

substituent	molecule	product	bond dissociation enthalpy (kcal/mol)
bromo	O=CCCCCCBr	O=CCCC[CH]CBr + [H]	96.0
benzyl	O=CCCCCCCc1ccccc1	O=CCCC[CH]CCc1ccccc1 + [H]	96.2
hydroxy	O=CCCCCCO	O=CCCC[CH]CO + [H]	97.5
hydroxymethyl	O=CCCCCCCO	O=CCCC[CH]CCO + [H]	98.0
isopropyl	CC(C)CCCCCC=O	CC(C)C[CH]CCCC=O + [H]	98.3
dimethylamino	CN(C)CCCCCC=O	CN(C)C[CH]CCCC=O + [H]	98.3
chloro	O=CCCCCCCl	O=CCCC[CH]CCl + [H]	98.3
methylsulfonyl	CS(=O)(=O)CCCCCC=O	CS(=O)(=O)C[CH]CCCC=O + [H]	98.5
H	CCCCCC=O	C[CH]CCCC=O + [H]	98.7
carboxy	O=CCCCCCC(=O)O	O=CCCC[CH]CC(=O)O + [H]	98.7
acetyl	CC(=O)CCCCCC=O	CC(=O)C[CH]CCCC=O + [H]	98.8
amino	NCCCCCC=O	NC[CH]CCCC=O + [H]	98.9
vinyl	C=CCCCCCC=O	C=CC[CH]CCCC=O + [H]	99.0
carbamoyl	NC(=O)CCCCCC=O	NC(=O)C[CH]CCCC=O + [H]	99.0
phenyl	O=CCCCCCc1ccccc1	O=CCCC[CH]Cc1ccccc1 + [H]	99.1
acetoxy	CC(=O)OCCCCCC=O	CC(=O)OC[CH]CCCC=O + [H]	99.1
methoxy	COCCCCCC=O	COC[CH]CCCC=O + [H]	99.4
nitro	O=CCCCCC[N+](=O)[O-]	O=CCCC[CH]C[N+](=O)[O-] + [H]	99.9
fluoro	O=CCCCCCF	O=CCCC[CH]CF + [H]	100.1
ethynyl	C#CCCCCCC=O	C#CC[CH]CCCC=O + [H]	100.1

Loss of carbon dioxide

substituent	molecule	product	reaction enthalpy (kcal/mol)
trifluoromethyl	COCCC(C(=O)O)C(F)(F)F	COCCCC(F)(F)F + O=C=O	-10.8
4-(trifluoromethyl)phenyl	COCCC(C(=O)O)c1ccc(C(F)(F)F)cc1	COCCCc1ccc(C(F)(F)F)cc1 + O=C=O	-6.7
hydroxymethyl	COCCC(CO)C(=O)O	COCCCCO + O=C=O	-6.4
dihydroxyboryl	COCCC(B(O)O)C(=O)O	COCCCB(O)O + O=C=O	-6.3
H	COCCCC(=O)O	CCCOC + O=C=O	-6.1
2-hydroxyethyl	COCCC(CCO)C(=O)O	COCCCCCO + O=C=O	-5.2